## Effects of one substituent (computed, gas phase, 298.15 K, from a machine-learned potential, ±2 kJ/mol)

### Bond dissociation enthalpy

substituent	molecule	product	bond dissociation enthalpy (kJ/mol)
2-thienyl	CC(=O)OCC(CC=O)c1cccs1	CC(=O)OC[CH]c1cccs1 + [CH2]C=O	288
dihydroxyboryl	CC(=O)OCC(CC=O)B(O)O	CC(=O)OC[CH]B(O)O + [CH2]C=O	318
phenoxy	CC(=O)OCC(CC=O)Oc1ccccc1	CC(=O)OC[CH]Oc1ccccc1 + [CH2]C=O	332
trifluoromethoxy	CC(=O)OCC(CC=O)OC(F)(F)F	CC(=O)OC[CH]OC(F)(F)F + [CH2]C=O	342
H	CC(=O)OCCCC=O	[CH2]COC(C)=O + [CH2]C=O	353

### Deprotonation enthalpy

substituent	molecule	product	deprotonation enthalpy (kJ/mol)
nitro	CC(CC(N)=O)C[N+](=O)[O-]	CC([CH-][N+](=O)[O-])CC(N)=O	1431
formyl	CC(CC=O)CC(N)=O	CC([CH-]C=O)CC(N)=O	1455
acetyl	CC(=O)CC(C)CC(N)=O	CC(=O)[CH-]C(C)CC(N)=O	1469
carboxy	CC(CC(N)=O)CC(=O)O	CC([CH-]C(=O)O)CC(N)=O	1489
cyano	CC(CC#N)CC(N)=O	CC([CH-]C#N)CC(N)=O	1509

### Hydration of the carbonyl group with O

substituent	molecule	product	reaction enthalpy (kJ/mol)
methoxymethyl	COCC(=O)CC1CCC1	COCC(O)(O)CC1CCC1	-29
4-pyridyl	O=C(CC1CCC1)c1ccncc1	OC(O)(CC1CCC1)c1ccncc1	-20
4-nitrophenyl	O=C(CC1CCC1)c1ccc([N+](=O)[O-])cc1	O=[N+]([O-])c1ccc(C(O)(O)CC2CCC2)cc1	-19
4-methylphenyl	Cc1ccc(C(=O)CC2CCC2)cc1	Cc1ccc(C(O)(O)CC2CCC2)cc1	-13
2-furyl	O=C(CC1CCC1)c1ccco1	OC(O)(CC1CCC1)c1ccco1	-2